**Bond strengths (calculated, gas phase, 298.15 K, ±0.019 eV)**

**COC(=N)CCF**

bond: radicals formed | bond dissociation enthalpy (eV)
- C-F: [CH2]CC(=N)OC + [F] | 4.867
- C-H: COC(=N)C[CH]F + [H] | 4.320
- C-H: [CH2]OC(=N)CCF + [H] | 4.303
- N-H: COC(=[N])CCF + [H] | 4.280
- C-O: C[O] + N=[C]CCF | 4.239
- C-C: CO[C]=N + [CH2]CF | 4.100
- C-H: COC(=N)[CH]CF + [H] | 4.075
- C-C: [CH2]C(=N)OC + [CH2]F | 3.700
- C-O: [CH3] + N=C([O])CCF | 3.411

**O=CCOCS**

- C-H: O=CCO[CH]S + [H] | 4.100
- C-H: O=[C]COCS + [H] | 3.844
- S-H: O=CCOC[S] + [H] | 3.776
- C-H: O=C[CH]OCS + [H] | 3.620
- C-O: [O]CC=O + [CH2]S | 3.487
- C-C: [CH]=O + [CH2]OCS | 3.430
- C-O: [CH2]C=O + [O]CS | 3.324
- C-S: [CH2]OCC=O + [SH] | 3.150

**Cc1cscc1C**

- C-H: Cc1[c]scc1C + [H] | 5.096
- C-C: [CH3] + Cc1[c]csc1 | 4.605
- C-H: [CH2]c1cscc1C + [H] | 3.890

**CCCl**

- C-H: [CH2]CCl + [H] | 4.402
- C-H: C[CH]Cl + [H] | 4.223
- C-C: [CH3] + [CH2]Cl | 3.866
- C-Cl: [CH2]C + [Cl] | 3.671

**CCOc1cnccn1**

- C-H: CCOc1cn[c]cn1 + [H] | 4.758
- C-H: CCOc1cnc[c]n1 + [H] | 4.687
- C-H: CCOc1[c]nccn1 + [H] | 4.661
- C-O: CC[O] + [c]1cnccn1 | 4.525
- C-H: [CH2]COc1cnccn1 + [H] | 4.456
- C-H: C[CH]Oc1cnccn1 + [H] | 4.219
- C-C: [CH3] + [CH2]Oc1cnccn1 | 3.893
- C-O: [CH2]C + [O]c1cnccn1 | 3.273

**O=[N+]([O-])C=CCS**

- C-H: O=[N+]([O-])[C]=CCS + [H] | 5.075
- C-H: O=[N+]([O-])C=[C]CS + [H] | 4.754
- C-C: [CH]=C[N+](=O)[O-] + [CH2]S | 4.233
- S-H: O=[N+]([O-])C=CC[S] + [H] | 3.814
- C-H: O=[N+]([O-])C=C[CH]S + [H] | 3.463
- C-N: O=[N+][O-] + [CH]=CCS | 3.094
- C-S: [CH2]C=C[N+](=O)[O-] + [SH] | 2.531

**CC(=O)NC=CP**

- C-H: CC(=O)N[C]=CP + [H] | 4.844
- C-N: CC([NH])=O + [CH]=CP | 4.797
- C-H: CC(=O)NC=[C]P + [H] | 4.597
- C-H: [CH2]C(=O)NC=CP + [H] | 4.244
- N-H: CC(=O)[N]C=CP + [H] | 4.054
- C-C: [CH3] + O=[C]NC=CP | 3.888
- C-P: [CH]=CNC(C)=O + [PH2] | 3.689
- C-N: C[C]=O + [NH]C=CP | 3.526
- P-H: CC(=O)NC=C[PH] + [H] | 3.251

**FCCOCBr**

- C-F: [F] + [CH2]COCBr | 4.879
- C-H: F[CH]COCBr + [H] | 4.351
- C-H: FCCO[CH]Br + [H] | 4.215
- C-H: FC[CH]OCBr + [H] | 4.185
- C-C: [CH2]F + [CH2]OCBr | 3.903
- C-O: [O]CCF + [CH2]Br | 3.807
- C-O: [CH2]CF + [O]CBr | 3.736
- C-Br: [CH2]OCCF + [Br] | 3.018